## Conformers of CO[C@@]12CC[C@@H](C(C)(C)C(F)F)[C@H]1OCNC2 (calculated, gas phase, atoms numbered as in the SMILES, hydrogens last, machine-learned potential, ±0.4 kJ/mol)

{"conformer": "1", "shape": "C1-O2-C3-C4 53°; C5-C6-C7-C8 -52°; C6-C7-C10-F11 -72°; O2 on C3 axial; C4 on C3 equatorial; C6 on C13 equatorial", "relative_energy_kj_per_mol": 0.0}
{"conformer": "2", "shape": "C1-O2-C3-C4 72°; C5-C6-C7-C8 -169°; C6-C7-C10-F11 -57°; O2 on C3 axial; C4 on C3 equatorial; C6 on C13 equatorial", "relative_energy_kj_per_mol": 5.9}
{"conformer": "3", "shape": "C1-O2-C3-C4 55°; C5-C6-C7-C8 -171°; C6-C7-C10-F11 -170°; O2 on C3 axial; C4 on C3 equatorial; C6 on C13 equatorial", "relative_energy_kj_per_mol": 9.5}
{"conformer": "4", "shape": "C1-O2-C3-C4 56°; C5-C6-C7-C8 66°; C6-C7-C10-F11 57°", "relative_energy_kj_per_mol": 22.1}
{"conformer": "5", "shape": "C1-O2-C3-C4 165°; C5-C6-C7-C8 -52°; C6-C7-C10-F11 -72°; O2 on C3 axial; C4 on C3 equatorial; C6 on C13 equatorial", "relative_energy_kj_per_mol": 25.4}